A distorted molecule, calculated positions (Å) and forces (eV/Å, ±0.009). Atoms in the order of the SMILES, hydrogens last

# CC#C[C@@H]1C=C(C(F)F)C1

Energy above the relaxed shape: 5.620 eV

atom x y z Fx Fy Fz
C1 1.587 1.402 3.160 -2.288 4.101 5.912
C2 1.474 0.740 1.959 -0.908 -1.335 -4.927
C3 1.237 0.438 0.778 0.531 0.585 2.071
C4 0.911 -0.036 -0.555 -0.675 4.709 0.554
C5 -0.381 0.632 -1.483 2.656 -5.831 3.855
C6 -0.937 -0.641 -1.365 -0.764 6.148 -1.076
C7 -2.189 -0.926 -2.067 0.409 -0.553 9.461
F8 -1.963 -1.773 -2.875 1.187 -7.955 -7.101
F9 -3.078 -1.544 -1.037 0.737 1.317 -1.696
C10 0.171 -1.193 -0.655 -3.815 -11.787 2.866
H11 1.094 2.616 3.113 0.863 -3.562 -0.070
H12 1.023 0.888 4.188 1.432 1.259 -3.164
H13 2.560 1.723 3.542 0.261 -0.763 -0.421
H14 1.673 -0.219 -1.182 3.495 0.540 -1.924
H15 -0.317 1.621 -1.577 -0.949 3.700 -1.265
H16 -2.615 -0.198 -2.554 -2.881 4.818 -1.303
H17 0.525 -2.215 -1.231 0.070 2.560 1.195
H18 -0.138 -1.807 0.462 0.639 2.048 -2.968